## Conformers, computed (gas phase, atoms numbered as in the SMILES, hydrogens last, from a machine-learned potential, ±0.4 kJ/mol)

### N#C[C@@]1(N[C@@]23C[C@@H]4SCC[C@H]4CC[C@@H]2CCCS3)CCCO1

conformer  shape                                                                                           relative energy (kJ/mol)
1          C2-C3-N4-C5 169°; C3-N4-C5-C6 153°; N4 on C5 equatorial; C6 on C5 axial; C13 on C14 equatorial  0.0
2          C2-C3-N4-C5 -48°; C3-N4-C5-C6 -171°                                                             15.2
3          C2-C3-N4-C5 165°; C3-N4-C5-C6 48°                                                               15.3
4          C2-C3-N4-C5 -145°; C3-N4-C5-C6 57°                                                              16.6
5          C2-C3-N4-C5 93°; C3-N4-C5-C6 64°                                                                21.5

### N#C[C@@]1(N[C@@]23C[C@H]4SCC[C@H]4CC[C@@H]2CCCS3)CCCO1

conformer  shape                                                                                      relative energy (kJ/mol)
1          C2-C3-N4-C5 169°; C3-N4-C5-C6 42°; N4 on C5 axial; C6 on C5 equatorial; C13 on C14 axial   0.0
2          C2-C3-N4-C5 175°; C3-N4-C5-C6 40°; N4 on C5 axial; C6 on C5 equatorial; C13 on C14 axial   4.0
3          C2-C3-N4-C5 -30°; C3-N4-C5-C6 79°; N4 on C5 axial; C6 on C5 equatorial; C13 on C14 axial   4.3
4          C2-C3-N4-C5 -61°; C3-N4-C5-C6 -69°; N4 on C5 axial; C6 on C5 equatorial; C13 on C14 axial  10.2
5          C2-C3-N4-C5 80°; C3-N4-C5-C6 66°; N4 on C5 axial; C6 on C5 equatorial; C13 on C14 axial    11.5

### N#C[C@@]1(N[C@]23C[C@@H]4SCC[C@@H]4CC[C@@H]2CCCS3)CCCO1

conformer  shape                                                                                           relative energy (kJ/mol)
1          C2-C3-N4-C5 -70°; C3-N4-C5-C6 -72°; N4 on C5 axial; C6 on C5 equatorial; C13 on C14 equatorial  0.0
2          C2-C3-N4-C5 -39°; C3-N4-C5-C6 -33°; N4 on C5 axial; C6 on C5 equatorial; C13 on C14 equatorial  1.6
3          C2-C3-N4-C5 90°; C3-N4-C5-C6 -42°; N4 on C5 axial; C6 on C5 equatorial; C13 on C14 equatorial   4.3
4          C2-C3-N4-C5 -78°; C3-N4-C5-C6 -74°                                                              14.5
5          C2-C3-N4-C5 -77°; C3-N4-C5-C6 -70°                                                              18.9

### CS(=O)(=O)[C@@]1(SC=O)CCS1

conformer  shape                                                  relative energy (kJ/mol)
1          C1-S2-C5-S6 71°; S2-C5-S6-C7 -93°; C5-S6-C7-O8 6°      0.0
2          C1-S2-C5-S6 -59°; S2-C5-S6-C7 91°; C5-S6-C7-O8 -5°     7.5
3          C1-S2-C5-S6 -53°; S2-C5-S6-C7 -75°; C5-S6-C7-O8 178°   9.2
4          C1-S2-C5-S6 -50°; S2-C5-S6-C7 -74°; C5-S6-C7-O8 177°   10.8
5          C1-S2-C5-S6 178°; S2-C5-S6-C7 -80°; C5-S6-C7-O8 -179°  15.4

19
CS(=O)(=O)[C@@]1(SC=O)CCS1 conformer 1, 0.0 kJ/mol
C -0.673 1.731 1.403
S -0.917 0.008 1.139
O -2.223 -0.183 0.576
O -0.549 -0.712 2.323
C 0.275 -0.461 -0.153
S 1.966 -0.442 0.471
C 2.475 1.185 0.050
O 1.776 2.047 -0.417
C -0.164 -1.844 -0.698
C -0.876 -1.302 -1.944
S -0.060 0.331 -1.758
H -0.795 2.254 0.460
H -1.448 2.014 2.112
H 0.313 1.896 1.825
H 3.542 1.327 0.274
H -0.780 -2.418 -0.009
H 0.719 -2.420 -0.962
H -0.632 -1.801 -2.877
H -1.949 -1.211 -1.815

19
CS(=O)(=O)[C@@]1(SC=O)CCS1 conformer 2, 7.5 kJ/mol
C -0.246 1.613 1.531
S -0.888 1.346 -0.091
O -0.664 2.529 -0.865
O -2.208 0.803 0.046
C 0.129 0.026 -0.816
S 1.878 0.472 -0.877
C 2.477 -0.145 0.655
O 1.826 -0.645 1.536
C -0.267 -1.391 -0.345
C -1.206 -1.698 -1.519
S -0.551 -0.282 -2.485
H -0.930 2.333 1.975
H 0.753 2.031 1.462
H -0.251 0.680 2.085
H 3.569 -0.022 0.708
H 0.607 -2.036 -0.351
H -0.723 -1.420 0.641
H -2.254 -1.539 -1.286
H -1.051 -2.655 -2.006

19
CS(=O)(=O)[C@@]1(SC=O)CCS1 conformer 3, 9.2 kJ/mol
C -1.872 1.428 -0.159
S -1.301 -0.242 -0.265
O -1.849 -0.960 0.848
O -1.512 -0.708 -1.604
C 0.492 -0.134 -0.004
S 1.254 1.044 -1.130
C 1.222 0.109 -2.655
O 1.626 0.576 -3.678
C 0.851 0.084 1.481
C 1.077 -1.397 1.819
S 1.140 -1.844 0.041
H -2.955 1.352 -0.221
H -1.476 2.006 -0.987
H -1.583 1.850 0.800
H 0.815 -0.905 -2.545
H 0.077 0.577 2.065
H 1.776 0.652 1.548
H 0.222 -1.865 2.295
H 1.996 -1.621 2.349

19
CS(=O)(=O)[C@@]1(SC=O)CCS1 conformer 4, 10.8 kJ/mol
C -0.028 2.253 -0.979
S 1.070 1.046 -0.300
O 1.969 0.648 -1.340
O 1.576 1.529 0.952
C 0.013 -0.368 0.095
S -1.444 0.117 1.049
C -0.716 0.416 2.657
O -1.373 0.819 3.571
C -0.380 -1.258 -1.101
C -0.004 -2.583 -0.427
S 1.028 -1.710 0.815
H -0.713 2.606 -0.218
H -0.556 1.813 -1.823
H 0.623 3.053 -1.324
H 0.356 0.186 2.704
H -1.419 -1.163 -1.415
H 0.286 -1.045 -1.934
H 0.555 -3.284 -1.037
H -0.843 -3.076 0.055

### CC(C)(C)COC(=O)CC(F)(F)F

conformer  shape                                                                                         relative energy (kJ/mol)
1          C1-C2-C5-O6 178°; C2-C5-O6-C7 104°; C5-O6-C7-O8 3°; O6-C7-C9-C10 77°; C7-C9-C10-F11 175°      0.0
2          C1-C2-C5-O6 -179°; C2-C5-O6-C7 -178°; C5-O6-C7-O8 0°; O6-C7-C9-C10 -11°; C7-C9-C10-F11 -176°  0.0
3          C1-C2-C5-O6 -60°; C2-C5-O6-C7 177°; C5-O6-C7-O8 3°; O6-C7-C9-C10 87°; C7-C9-C10-F11 60°       0.5
4          C1-C2-C5-O6 -180°; C2-C5-O6-C7 -179°; C5-O6-C7-O8 0°; O6-C7-C9-C10 179°; C7-C9-C10-F11 -180°  1.0
5          C1-C2-C5-O6 178°; C2-C5-O6-C7 177°; C5-O6-C7-O8 -1°; O6-C7-C9-C10 -120°; C7-C9-C10-F11 -67°   2.1

### CC(=O)NC(=O)NOc1ccccc1

conformer  shape                                                                                                                        relative energy (kJ/mol)
1          C1-C2-N4-C5 -178°; C2-N4-C5-O6 169°; N4-C5-N7-O8 162°; C5-N7-O8-C9 97°; N7-O8-C9-C10 -3°; hydrogen bond N7-H···O3 1.91 Å     0.0
2          C1-C2-N4-C5 -175°; C2-N4-C5-O6 168°; N4-C5-N7-O8 162°; C5-N7-O8-C9 100°; N7-O8-C9-C10 0°; hydrogen bond N7-H···O3 1.91 Å     0.0
3          C1-C2-N4-C5 176°; C2-N4-C5-O6 -168°; N4-C5-N7-O8 -162°; C5-N7-O8-C9 -99°; N7-O8-C9-C10 179°; hydrogen bond N7-H···O3 1.91 Å  0.1
4          C1-C2-N4-C5 -4°; C2-N4-C5-O6 -2°; N4-C5-N7-O8 24°; C5-N7-O8-C9 -120°; N7-O8-C9-C10 -175°                                     0.9
5          C1-C2-N4-C5 -177°; C2-N4-C5-O6 169°; N4-C5-N7-O8 163°; C5-N7-O8-C9 103°; N7-O8-C9-C10 97°; hydrogen bond N7-H···O3 1.90 Å    8.2